**Bonds broken and formed (calculated, gas phase, 298.15 K, bond dissociation enthalpies in kcal/mol, machine-learned potential, ±0.6 kcal/mol)**

CSc1cccc(OCC(N)=O)c1 + hydrogen peroxide, OO -> CSc1cccc(OCC(=O)O)c1 + hydroxylamine, NO: ΔH -20.0 kcal/mol
  broken: C-N in CSc1cccc(OCC(N)=O)c1 101.9, O-O in hydrogen peroxide, OO 50.1
  formed: C-O in CSc1cccc(OCC(=O)O)c1 108.4, N-O in hydroxylamine, NO 63.6